Tautomers (computed, gas phase, 298.15 K, from a machine-learned potential, ±0.5 kcal/mol)

tautomer A,tautomer B,ΔH (A to B) (kcal/mol),ΔG (A to B) (kcal/mol),B at equilibrium (%)
COC(O)=C1C=C(N(C)C)C1,COC(=O)C1C=C(N(C)C)C1,-27.6,-27.3,>99